## Enthalpies of homolysis, calculated (gas phase, 298.15 K, ±0.6 kcal/mol)

### N#CCC(=O)c1cccc(C(F)(F)F)c1

bond: radicals formed; enthalpy of homolysis (kcal/mol)
- C-F: N#CCC(=O)c1cccc([C](F)F)c1 + fluorine atom, [F]; 118.7
- C-H: N#CCC(=O)c1cc[c]c(C(F)(F)F)c1 + hydrogen atom, [H]; 114.5
- C-H: N#CCC(=O)c1c[c]cc(C(F)(F)F)c1 + hydrogen atom, [H]; 113.7
- C-H: N#CCC(=O)c1[c]c(C(F)(F)F)ccc1 + hydrogen atom, [H]; 113.3
- C-H: N#CCC(=O)c1[c]ccc(C(F)(F)F)c1 + hydrogen atom, [H]; 112.5
- C-C: [C]#N + [CH2]C(=O)c1cccc(C(F)(F)F)c1; 111.3
- C-C: N#CCC(=O)c1c[c]ccc1 + F[C](F)F; 109.4
- C-C: N#CC[C]=O + FC(F)(F)c1c[c]ccc1; 99.1
- C-H: N#C[CH]C(=O)c1cccc(C(F)(F)F)c1 + hydrogen atom, [H]; 90.5
- C-C: [CH2]C#N + O=[C]c1cccc(C(F)(F)F)c1; 74.4

### CC(=O)CNc1cccc(C)c1

- C-H: CC(=O)CNc1cc[c]c(C)c1 + hydrogen atom, [H]; 113.6
- C-H: CC(=O)CNc1[c]ccc(C)c1 + hydrogen atom, [H]; 112.9
- C-H: CC(=O)CNc1[c]c(C)ccc1 + hydrogen atom, [H]; 112.6
- C-H: CC(=O)CNc1c[c]cc(C)c1 + hydrogen atom, [H]; 112.2
- C-C: CC(=O)CNc1c[c]ccc1 + methyl radical, [CH3]; 102.8
- C-N: CC(=O)C[NH] + Cc1c[c]ccc1; 101.1
- C-H: [CH2]C(=O)CNc1cccc(C)c1 + hydrogen atom, [H]; 96.2
- N-H: CC(=O)C[N]c1cccc(C)c1 + hydrogen atom, [H]; 90.1
- C-H: [CH2]c1cccc(NCC(C)=O)c1 + hydrogen atom, [H]; 89.4
- C-C: methyl radical, [CH3] + Cc1cccc(NC[C]=O)c1; 87.1
- C-C: acetyl radical, C[C]=O + [CH2]Nc1cccc(C)c1; 75.8
- C-H: CC(=O)[CH]Nc1cccc(C)c1 + hydrogen atom, [H]; 75.5
- C-N: [CH2]C(C)=O + Cc1cccc([NH])c1; 68.3

### CNCF

- C-F: [CH2]NC + fluorine atom, [F]; 112.4
- C-H: CN[CH]F + hydrogen atom, [H]; 99.2
- N-H: C[N]CF + hydrogen atom, [H]; 99.1
- C-H: [CH2]NCF + hydrogen atom, [H]; 94.7
- C-N: C[NH] + [CH2]F; 92.1
- C-N: methyl radical, [CH3] + [NH]CF; 84.9

### Cc1ccc(C=CC(=O)CCCl)cc1

- C-C: Cc1cc[c]cc1 + [CH]=CC(=O)CCCl; 118.0
- C-H: Cc1[c]cc(C=CC(=O)CCCl)cc1 + hydrogen atom, [H]; 112.8
- C-H: Cc1c[c]c(C=CC(=O)CCCl)cc1 + hydrogen atom, [H]; 112.3
- C-H: Cc1ccc(C=[C]C(=O)CCCl)cc1 + hydrogen atom, [H]; 109.8
- C-C: methyl radical, [CH3] + O=C(C=Cc1cc[c]cc1)CCCl; 103.9
- C-H: Cc1ccc([C]=CC(=O)CCCl)cc1 + hydrogen atom, [H]; 103.0
- C-C: [CH]=Cc1ccc(C)cc1 + O=[C]CCCl; 98.3
- C-H: Cc1ccc(C=CC(=O)C[CH]Cl)cc1 + hydrogen atom, [H]; 97.9
- C-H: Cc1ccc(C=CC(=O)[CH]CCl)cc1 + hydrogen atom, [H]; 92.8
- C-H: [CH2]c1ccc(C=CC(=O)CCCl)cc1 + hydrogen atom, [H]; 87.8
- C-Cl: [CH2]CC(=O)C=Cc1ccc(C)cc1 + chlorine atom, [Cl]; 84.6
- C-C: Cc1ccc(C=C[C]=O)cc1 + [CH2]CCl; 83.0
- C-C: [CH2]C(=O)C=Cc1ccc(C)cc1 + [CH2]Cl; 82.7